Vibrations, calculated (gas phase, harmonic)

N#C[C@H]1CC[C@H](C(N)=O)C1=O, C7H8N2O2:

Harmonic vibrations (cm^-1): 36, 63, 117, 144, 217, 234, 281, 388, 410, 438, 476, 488, 512, 570, 588, 621, 683, 739, 780, 887, 894, 936, 987, 1016, 1061, 1112, 1132, 1165, 1173, 1189, 1250, 1274, 1301, 1306, 1345, 1367, 1382, 1503, 1514, 1635, 1773, 1802, 2301, 3034, 3037, 3066, 3078, 3135, 3145, 3558, 3701
Zero-point energy: 92.7 kcal/mol
Entropy at 298.15 K (vibrations below 60 cm^-1 counted as 60): 415.5 J/(mol K)
Rotational constants (GHz): 2.355, 0.744, 0.590

N#C[C@H]1CC[C@@H](C(N)=O)C1=O, C7H8N2O2:

Harmonic vibrations (cm^-1): 39, 57, 129, 136, 201, 234, 323, 396, 412, 458, 462, 494, 513, 570, 614, 622, 666, 719, 774, 864, 904, 960, 964, 1019, 1072, 1094, 1132, 1146, 1158, 1204, 1256, 1269, 1302, 1314, 1349, 1364, 1369, 1488, 1510, 1637, 1778, 1800, 2301, 3037, 3062, 3073, 3084, 3139, 3148, 3570, 3707
Zero-point energy: 92.8 kcal/mol
Entropy at 298.15 K (vibrations below 60 cm^-1 counted as 60): 414.8 J/(mol K)
Rotational constants (GHz): 1.796, 0.858, 0.728

N#C[C@H]1CC[C@H]([C@@H]2CO2)C1=O, C8H9NO2:

Harmonic vibrations (cm^-1): 33, 81, 121, 139, 177, 230, 268, 359, 419, 424, 494, 551, 560, 592, 729, 747, 803, 881, 904, 928, 942, 976, 1008, 1025, 1078, 1101, 1129, 1162, 1169, 1176, 1188, 1198, 1274, 1281, 1292, 1311, 1324, 1365, 1380, 1437, 1502, 1513, 1537, 1818, 2300, 3036, 3039, 3060, 3065, 3116, 3124, 3134, 3153, 3212
Zero-point energy: 99.9 kcal/mol
Entropy at 298.15 K (vibrations below 60 cm^-1 counted as 60): 411.6 J/(mol K)
Rotational constants (GHz): 2.605, 0.705, 0.610